# Geometry, calculated (isolated molecules, Å, at the energy minimum)

19
C6H9BrO3
C -0.1504 -0.7038 -1.3963
C 0.4594 0.5146 -0.6879
H 2.2368 0.1474 0.5118
H -1.1649 -0.9223 -1.0854
O -1.5025 0.7406 0.6125
H 0.8598 -2.6684 -1.6851
H -0.1250 -0.5591 -2.4767
H -1.9469 2.1021 2.1173
O 2.0796 -1.1909 -1.0669
O 0.4412 1.2499 1.6076
C 0.8485 -1.7878 -1.0562
H 0.3418 1.4075 -1.3016
C -2.1552 1.0713 1.8446
C -0.1692 0.8571 0.6475
H -3.2131 0.9266 1.6601
H 2.6097 0.7750 -1.1099
C 1.9435 0.1387 -0.5357
H -1.8078 0.4132 2.6364
Br 0.4146 -2.5118 0.7639

Structure: COC(=O)[C@H]1CO[C@@H](Br)C1

14
CH5BO6S
H 0.8279 -1.0921 0.5136
H -1.7891 0.5534 0.3894
H 2.8058 1.3643 0.9453
O -1.5487 -2.3362 -0.8923
O -2.1523 -0.2372 -0.0272
C 0.3643 -0.8177 -0.4353
B -1.2044 -1.1017 -0.4407
O 1.9667 1.0512 1.3060
S 0.7992 1.6036 0.4005
H -2.4936 -2.4906 -0.8213
O -0.3593 1.5021 1.2152
O 1.2011 2.8226 -0.1851
H 0.8543 -1.3915 -1.2164
O 0.7282 0.5699 -0.7518

Structure: O=S(=O)(O)OCB(O)O

31
C8H13N5O4S
C 0.5188 3.1187 -1.4943
H -1.0808 -0.9258 1.5493
H 2.2956 2.2590 1.5896
N 1.6768 3.7120 -1.2464
H -0.2938 -2.7304 -1.6033
C -2.7652 -0.9585 -0.4453
C -0.1468 0.9699 1.3862
N -0.1113 2.2231 -0.7214
C 0.0390 -1.0479 -0.2731
H -1.0635 -2.8828 -0.0056
H 0.6155 0.6292 2.0840
N 2.2181 -2.5424 -0.7237
O 1.1286 -2.5910 1.5107
O -2.0052 -1.6833 -1.4019
C -0.8239 -2.1922 -0.8226
S 1.5195 -1.6778 0.4830
C 1.7478 2.5096 0.6926
H 2.2896 -3.5213 -0.4866
H -1.9469 1.5639 1.6600
H -3.6569 -0.6219 -0.9643
H 0.3668 -0.4060 -1.0927
C -0.8091 -0.2498 0.7328
H 3.0991 -2.1378 -1.0063
H 0.0402 3.3939 -2.4235
H -1.8392 0.8309 -0.6438
C 0.5132 1.9153 0.4057
O -1.1137 1.6716 2.1395
H -3.0394 -1.6250 0.3791
N -2.0579 0.1682 0.0947
N 2.3136 3.3916 -0.1155
O 2.3714 -0.5628 0.7629

Structure: NS(=O)(=O)[C@H]1COCN[C@@H]1[C@H](O)c1cnncn1

31
C8H13N5O4S
C 0.4292 0.2586 -2.5895
C 1.5963 1.6917 -1.1618
O -1.3616 -2.6638 -0.6910
S -1.3872 -1.5920 -1.6471
C -0.8097 2.1937 3.4418
H -1.4470 3.0630 3.5193
H -1.8859 -1.9405 -3.7831
H 0.8898 -1.3906 -1.2832
H 0.5489 -0.3203 -3.5006
O 0.5424 -1.6696 1.3046
H 0.1252 -2.3978 0.8314
H 2.0224 0.2683 0.2121
N -1.1933 -2.2698 -3.1266
H 2.5739 2.1507 -1.0569
H -0.3782 0.9881 -2.7269
C -0.3116 -0.5545 1.1420
O -2.4875 -0.6842 -1.7123
C 0.0165 0.2246 -0.1353
H -1.3548 -0.8734 1.0962
C -0.1744 0.3550 2.3322
N 1.2811 0.9317 0.0129
C 0.0959 -0.6508 -1.4024
H -1.1437 -3.2765 -3.0709
O 1.6566 0.9120 -2.3518
H -0.7683 0.9727 -0.2728
N -0.9777 1.4051 2.3757
C 0.7475 0.1325 3.3580
H 0.8303 2.4647 -1.2812
N 0.0620 2.0315 4.4299
H 1.4015 -0.7251 3.3523
N 0.8616 0.9649 4.3849

Structure: NS(=O)(=O)[C@H]1COCN[C@@H]1[C@@H](O)c1cnncn1

13
C2H9NSi
H -2.1604 -0.5759 0.2927
H -0.8857 1.5313 -0.9660
H 1.1798 0.7308 -1.8847
H -1.7021 -2.0814 0.6826
H 1.4901 2.2528 0.7502
H 0.5085 1.1233 1.6928
C 1.1681 1.2151 0.8306
H -0.7061 -1.4794 -1.4912
N -1.3599 -1.1403 0.5447
H 2.0500 0.6011 1.0127
Si 0.2837 0.6572 -0.7088
H 0.4861 -1.7350 -0.2305
C -0.3521 -1.0996 -0.5253

Structure: C[SiH2]CN